Bond strengths, calculated (gas phase, 298.15 K, ±3 kJ/mol)

CC(=O)C(=C(C=NO)n1nnnc1C(C)(C)C)n1nnnc1C#N:

bond	radicals formed	bond dissociation enthalpy (kJ/mol)
N-O	CC(=O)C(=C(C=[N])n1nnnc1C(C)(C)C)n1nnnc1C#N + [OH] (hydroxyl radical)	278.4
C-C	C[C](C)c1nnnn1C(C=NO)=C(C(C)=O)n1nnnc1C#N + [CH3] (methyl radical)	322.5
O-H	CC(=O)C(=C(C=N[O])n1nnnc1C(C)(C)C)n1nnnc1C#N + [H] (hydrogen atom)	353.6
C-C	[CH3] (methyl radical) + CC(C)(C)c1nnnn1C(C=NO)=C([C]=O)n1nnnc1C#N	371.3
C-N	CC(=O)C(=[C]C=NO)n1nnnc1C#N + CC(C)(C)C1=NN=N[N]1	379.8
C-H	[CH2]C(=O)C(=C(C=NO)n1nnnc1C(C)(C)C)n1nnnc1C#N + [H] (hydrogen atom)	401.1
C-C	C[C]=O (acetyl radical) + CC(C)(C)c1nnnn1C(=[C]n1nnnc1C#N)C=NO	408.7
C-H	[CH2]C(C)(C)c1nnnn1C(C=NO)=C(C(C)=O)n1nnnc1C#N + [H] (hydrogen atom)	423.5
C-H	CC(=O)C(=C([C]=NO)n1nnnc1C(C)(C)C)n1nnnc1C#N + [H] (hydrogen atom)	426.1
C-N	CC(=O)[C]=C(C=NO)n1nnnc1C(C)(C)C + N#CC1=NN=N[N]1	435.6
C-C	CC(=O)C(=[C]n1nnnc1C(C)(C)C)n1nnnc1C#N + [CH]=NO	442.5
C-C	CC(=O)C(=C(C=NO)n1[c]nnn1)n1nnnc1C#N + C[C](C)C (tert-butyl radical)	462.6
C-C	CC(=O)C(=C(C=NO)n1nnnc1C(C)(C)C)n1[c]nnn1 + [C]#N	558.1

C=CCNC(=O)c1cccc(N)c1:

bond	radicals formed	bond dissociation enthalpy (kJ/mol)
C-H	C=C[CH]NC(=O)c1cccc(N)c1 + [H] (hydrogen atom)	332.5
C-N	[CH2]C=C (allyl radical) + [NH]C(=O)c1cccc(N)c1	332.6
N-H	C=CCNC(=O)c1cccc([NH])c1 + [H] (hydrogen atom)	382.5
C-C	[CH]=C (vinyl radical) + [CH2]NC(=O)c1cccc(N)c1	389.5
C-N	C=CC[NH] + Nc1cccc([C]=O)c1	403.4
C-C	C=CCN[C]=O + Nc1c[c]ccc1	424.0
C-N	C=CCNC(=O)c1c[c]ccc1 + [NH2] (amino radical)	437.9
N-H	C=CC[N]C(=O)c1cccc(N)c1 + [H] (hydrogen atom)	446.8
C-H	C=[C]CNC(=O)c1cccc(N)c1 + [H] (hydrogen atom)	456.7
C-H	[CH]=CCNC(=O)c1cccc(N)c1 + [H] (hydrogen atom)	464.2
C-H	C=CCNC(=O)c1[c]ccc(N)c1 + [H] (hydrogen atom)	467.7
C-H	C=CCNC(=O)c1[c]c(N)ccc1 + [H] (hydrogen atom)	468.9
C-H	C=CCNC(=O)c1c[c]cc(N)c1 + [H] (hydrogen atom)	471.1
C-H	C=CCNC(=O)c1cc[c]c(N)c1 + [H] (hydrogen atom)	474.4

N#Cc1nnn(C(COCN)=Nc2ccc(C(Cl)OC=O)nc2)n1:

bond	radicals formed	bond dissociation enthalpy (kJ/mol)
C-Cl	N#Cc1nnn(C(COCN)=Nc2ccc([CH]OC=O)nc2)n1 + [Cl] (chlorine atom)	288.7
C-O	[CH2]C(=Nc1ccc(C(Cl)OC=O)nc1)n1nnc(C#N)n1 + NC[O]	302.2
C-O	N#Cc1nnn(C(COCN)=Nc2ccc([CH]Cl)nc2)n1 + [O]C=O	318.3
C-H	N#Cc1nnn(C([CH]OCN)=Nc2ccc(C(Cl)OC=O)nc2)n1 + [H] (hydrogen atom)	336.2
C-O	N#Cc1nnn(C(C[O])=Nc2ccc(C(Cl)OC=O)nc2)n1 + [CH2]N	363.6
C-H	N#Cc1nnn(C(COCN)=Nc2ccc([C](Cl)OC=O)nc2)n1 + [H] (hydrogen atom)	375.0
C-C	N#Cc1nnn([C]=Nc2ccc(C(Cl)OC=O)nc2)n1 + [CH2]OCN	375.3
C-N	[CH2]OCC(=Nc1ccc(C(Cl)OC=O)nc1)n1nnc(C#N)n1 + [NH2] (amino radical)	377.6
C-N	[N]=C(COCN)n1nnc(C#N)n1 + O=COC(Cl)c1cc[c]cn1	402.1
C-H	N#Cc1nnn(C(CO[CH]N)=Nc2ccc(C(Cl)OC=O)nc2)n1 + [H] (hydrogen atom)	404.9
C-O	N#Cc1nnn(C(COCN)=Nc2ccc(C([O])Cl)nc2)n1 + [CH]=O (formyl radical)	405.1
C-C	N#Cc1nnn(C(COCN)=Nc2cc[c]nc2)n1 + O=CO[CH]Cl	410.7
C-N	N#CC1=N[N]N=N1 + NCOC[C]=Nc1ccc(C(Cl)OC=O)nc1	416.2
C-H	N#Cc1nnn(C(COCN)=Nc2ccc(C(Cl)O[C]=O)nc2)n1 + [H] (hydrogen atom)	417.8
N-H	N#Cc1nnn(C(COC[NH])=Nc2ccc(C(Cl)OC=O)nc2)n1 + [H] (hydrogen atom)	430.0
C-H	N#Cc1nnn(C(COCN)=Nc2[c]nc(C(Cl)OC=O)cc2)n1 + [H] (hydrogen atom)	455.5
C-H	N#Cc1nnn(C(COCN)=Nc2c[c]c(C(Cl)OC=O)nc2)n1 + [H] (hydrogen atom)	478.6
C-H	N#Cc1nnn(C(COCN)=Nc2[c]cc(C(Cl)OC=O)nc2)n1 + [H] (hydrogen atom)	478.9
C-C	[C]#N + NCOCC(=Nc1ccc(C(Cl)OC=O)nc1)n1n[c]nn1	565.1

COC1CCC1c1ccc(C(F)(F)F)cc1:

bond	radicals formed	bond dissociation enthalpy (kJ/mol)
C-O	[CH3] (methyl radical) + [O]C1CCC1c1ccc(C(F)(F)F)cc1	343.5
C-H	COC1CC[C]1c1ccc(C(F)(F)F)cc1 + [H] (hydrogen atom)	369.4
C-O	C[O] (methoxy radical) + FC(F)(F)c1ccc(C2[CH]CC2)cc1	376.5
C-H	CO[C]1CCC1c1ccc(C(F)(F)F)cc1 + [H] (hydrogen atom)	400.5
C-H	[CH2]OC1CCC1c1ccc(C(F)(F)F)cc1 + [H] (hydrogen atom)	404.0
C-H	COC1C[CH]C1c1ccc(C(F)(F)F)cc1 + [H] (hydrogen atom)	421.2
C-H	COC1[CH]CC1c1ccc(C(F)(F)F)cc1 + [H] (hydrogen atom)	425.7
C-C	COC1[CH]CC1 + FC(F)(F)c1cc[c]cc1	446.4
C-C	COC1CCC1c1cc[c]cc1 + F[C](F)F	464.7
C-H	COC1CCC1c1[c]cc(C(F)(F)F)cc1 + [H] (hydrogen atom)	471.1
C-H	COC1CCC1c1c[c]c(C(F)(F)F)cc1 + [H] (hydrogen atom)	476.4
C-F	COC1CCC1c1ccc([C](F)F)cc1 + [F] (fluorine atom)	499.3